Computed enthalpies of homolysis (isolated molecules, 298.15 K, some bonds left out, ±0.5 kcal/mol):

COC1SCCCS1

{"bond": "C-O", "radicals_formed": "methyl radical ([CH3]) + [O]C1SCCCS1", "enthalpy_of_homolysis_kcal_per_mol": 78.4}
{"bond": "C-O", "radicals_formed": "methoxy radical (C[O]) + [CH]1SCCCS1", "enthalpy_of_homolysis_kcal_per_mol": 75.0}
{"bond": "C-H", "radicals_formed": "[CH2]OC1SCCCS1 + hydrogen atom ([H])", "enthalpy_of_homolysis_kcal_per_mol": 97.5}
{"bond": "C-H", "radicals_formed": "CO[C]1SCCCS1 + hydrogen atom ([H])", "enthalpy_of_homolysis_kcal_per_mol": 90.3}
{"bond": "C-H", "radicals_formed": "COC1SC[CH]CS1 + hydrogen atom ([H])", "enthalpy_of_homolysis_kcal_per_mol": 96.7}

COCOc1ncsn1

{"bond": "C-O", "radicals_formed": "methyl radical ([CH3]) + [O]COc1ncsn1", "enthalpy_of_homolysis_kcal_per_mol": 82.9}
{"bond": "C-O", "radicals_formed": "methoxy radical (C[O]) + [CH2]Oc1ncsn1", "enthalpy_of_homolysis_kcal_per_mol": 89.1}
{"bond": "C-O", "radicals_formed": "[CH2]OC + [O]c1ncsn1", "enthalpy_of_homolysis_kcal_per_mol": 73.8}
{"bond": "C-O", "radicals_formed": "COC[O] + [c]1ncsn1", "enthalpy_of_homolysis_kcal_per_mol": 105.2}
{"bond": "C-H", "radicals_formed": "[CH2]OCOc1ncsn1 + hydrogen atom ([H])", "enthalpy_of_homolysis_kcal_per_mol": 98.2}
{"bond": "C-H", "radicals_formed": "CO[CH]Oc1ncsn1 + hydrogen atom ([H])", "enthalpy_of_homolysis_kcal_per_mol": 97.7}
{"bond": "C-H", "radicals_formed": "COCOc1n[c]sn1 + hydrogen atom ([H])", "enthalpy_of_homolysis_kcal_per_mol": 112.9}

COCOc1nnns1

{"bond": "C-O", "radicals_formed": "methyl radical ([CH3]) + [O]COc1nnns1", "enthalpy_of_homolysis_kcal_per_mol": 83.7}
{"bond": "C-O", "radicals_formed": "methoxy radical (C[O]) + [CH2]Oc1nnns1", "enthalpy_of_homolysis_kcal_per_mol": 90.5}
{"bond": "C-O", "radicals_formed": "[CH2]OC + [O]c1nnns1", "enthalpy_of_homolysis_kcal_per_mol": 73.1}
{"bond": "C-O", "radicals_formed": "COC[O] + [c]1nnns1", "enthalpy_of_homolysis_kcal_per_mol": 104.1}
{"bond": "C-H", "radicals_formed": "[CH2]OCOc1nnns1 + hydrogen atom ([H])", "enthalpy_of_homolysis_kcal_per_mol": 98.5}
{"bond": "C-H", "radicals_formed": "CO[CH]Oc1nnns1 + hydrogen atom ([H])", "enthalpy_of_homolysis_kcal_per_mol": 98.9}

COCP(C)C1CO1

{"bond": "C-O", "radicals_formed": "methyl radical ([CH3]) + CP(C[O])C1CO1", "enthalpy_of_homolysis_kcal_per_mol": 76.8}
{"bond": "C-O", "radicals_formed": "methoxy radical (C[O]) + [CH2]P(C)C1CO1", "enthalpy_of_homolysis_kcal_per_mol": 79.2}
{"bond": "C-P", "radicals_formed": "[CH2]OC + C[P]C1CO1", "enthalpy_of_homolysis_kcal_per_mol": 67.9}
{"bond": "C-P", "radicals_formed": "COC[P]C1CO1 + methyl radical ([CH3])", "enthalpy_of_homolysis_kcal_per_mol": 75.7}
{"bond": "C-P", "radicals_formed": "COC[P]C + [CH]1CO1", "enthalpy_of_homolysis_kcal_per_mol": 78.3}
{"bond": "C-H", "radicals_formed": "[CH2]OCP(C)C1CO1 + hydrogen atom ([H])", "enthalpy_of_homolysis_kcal_per_mol": 96.5}
{"bond": "C-H", "radicals_formed": "CO[CH]P(C)C1CO1 + hydrogen atom ([H])", "enthalpy_of_homolysis_kcal_per_mol": 91.4}
{"bond": "C-H", "radicals_formed": "[CH2]P(COC)C1CO1 + hydrogen atom ([H])", "enthalpy_of_homolysis_kcal_per_mol": 98.2}
{"bond": "C-H", "radicals_formed": "COCP(C)[C]1CO1 + hydrogen atom ([H])", "enthalpy_of_homolysis_kcal_per_mol": 98.5}
{"bond": "C-H", "radicals_formed": "COCP(C)C1[CH]O1 + hydrogen atom ([H])", "enthalpy_of_homolysis_kcal_per_mol": 103.9}

COCSC1SC1F

{"bond": "C-O", "radicals_formed": "methyl radical ([CH3]) + [O]CSC1SC1F", "enthalpy_of_homolysis_kcal_per_mol": 84.5}
{"bond": "C-O", "radicals_formed": "methoxy radical (C[O]) + [CH2]SC1SC1F", "enthalpy_of_homolysis_kcal_per_mol": 80.9}
{"bond": "C-S", "radicals_formed": "[CH2]OC + FC1SC1[S]", "enthalpy_of_homolysis_kcal_per_mol": 71.1}
{"bond": "C-S", "radicals_formed": "COC[S] + FC1[CH]S1", "enthalpy_of_homolysis_kcal_per_mol": 74.3}
{"bond": "C-F", "radicals_formed": "COCSC1[CH]S1 + fluorine atom ([F])", "enthalpy_of_homolysis_kcal_per_mol": 111.7}
{"bond": "C-H", "radicals_formed": "[CH2]OCSC1SC1F + hydrogen atom ([H])", "enthalpy_of_homolysis_kcal_per_mol": 97.5}
{"bond": "C-H", "radicals_formed": "CO[CH]SC1SC1F + hydrogen atom ([H])", "enthalpy_of_homolysis_kcal_per_mol": 93.9}
{"bond": "C-H", "radicals_formed": "COCS[C]1SC1F + hydrogen atom ([H])", "enthalpy_of_homolysis_kcal_per_mol": 95.0}
{"bond": "C-H", "radicals_formed": "COCSC1S[C]1F + hydrogen atom ([H])", "enthalpy_of_homolysis_kcal_per_mol": 102.3}

COCSc1ccoc1

{"bond": "C-O", "radicals_formed": "methyl radical ([CH3]) + [O]CSc1ccoc1", "enthalpy_of_homolysis_kcal_per_mol": 83.1}
{"bond": "C-O", "radicals_formed": "methoxy radical (C[O]) + [CH2]Sc1ccoc1", "enthalpy_of_homolysis_kcal_per_mol": 80.2}
{"bond": "C-S", "radicals_formed": "[CH2]OC + [S]c1ccoc1", "enthalpy_of_homolysis_kcal_per_mol": 63.0}
{"bond": "C-S", "radicals_formed": "COC[S] + [c]1ccoc1", "enthalpy_of_homolysis_kcal_per_mol": 93.8}
{"bond": "C-H", "radicals_formed": "[CH2]OCSc1ccoc1 + hydrogen atom ([H])", "enthalpy_of_homolysis_kcal_per_mol": 97.1}
{"bond": "C-H", "radicals_formed": "CO[CH]Sc1ccoc1 + hydrogen atom ([H])", "enthalpy_of_homolysis_kcal_per_mol": 94.7}
{"bond": "C-H", "radicals_formed": "COCSc1[c]coc1 + hydrogen atom ([H])", "enthalpy_of_homolysis_kcal_per_mol": 120.8}
{"bond": "C-H", "radicals_formed": "COCSc1c[c]oc1 + hydrogen atom ([H])", "enthalpy_of_homolysis_kcal_per_mol": 119.4}
{"bond": "C-H", "radicals_formed": "COCSc1[c]occ1 + hydrogen atom ([H])", "enthalpy_of_homolysis_kcal_per_mol": 120.7}

COCc1ccnnc1

{"bond": "C-O", "radicals_formed": "methyl radical ([CH3]) + [O]Cc1ccnnc1", "enthalpy_of_homolysis_kcal_per_mol": 84.4}
{"bond": "C-O", "radicals_formed": "methoxy radical (C[O]) + [CH2]c1ccnnc1", "enthalpy_of_homolysis_kcal_per_mol": 73.4}
{"bond": "C-C", "radicals_formed": "[CH2]OC + [c]1ccnnc1", "enthalpy_of_homolysis_kcal_per_mol": 98.4}
{"bond": "C-H", "radicals_formed": "[CH2]OCc1ccnnc1 + hydrogen atom ([H])", "enthalpy_of_homolysis_kcal_per_mol": 97.1}
{"bond": "C-H", "radicals_formed": "CO[CH]c1ccnnc1 + hydrogen atom ([H])", "enthalpy_of_homolysis_kcal_per_mol": 82.0}
{"bond": "C-H", "radicals_formed": "COCc1[c]cnnc1 + hydrogen atom ([H])", "enthalpy_of_homolysis_kcal_per_mol": 111.6}
{"bond": "C-H", "radicals_formed": "COCc1c[c]nnc1 + hydrogen atom ([H])", "enthalpy_of_homolysis_kcal_per_mol": 108.6}
{"bond": "C-H", "radicals_formed": "COCc1[c]nncc1 + hydrogen atom ([H])", "enthalpy_of_homolysis_kcal_per_mol": 107.7}

COCc1cnno1

{"bond": "C-O", "radicals_formed": "methyl radical ([CH3]) + [O]Cc1cnno1", "enthalpy_of_homolysis_kcal_per_mol": 84.8}
{"bond": "C-O", "radicals_formed": "methoxy radical (C[O]) + [CH2]c1cnno1", "enthalpy_of_homolysis_kcal_per_mol": 72.1}
{"bond": "C-H", "radicals_formed": "[CH2]OCc1cnno1 + hydrogen atom ([H])", "enthalpy_of_homolysis_kcal_per_mol": 97.3}
{"bond": "C-H", "radicals_formed": "CO[CH]c1cnno1 + hydrogen atom ([H])", "enthalpy_of_homolysis_kcal_per_mol": 84.0}
{"bond": "C-H", "radicals_formed": "COCc1[c]nno1 + hydrogen atom ([H])", "enthalpy_of_homolysis_kcal_per_mol": 122.9}